Reaction enthalpies from bond strengths (calculated, isolated molecules, 298.15 K, bond dissociation enthalpies in kJ/mol, ±3 kJ/mol):

C#CC(Cc1ccccc1)OC(C)=O + hydrogen fluoride (F) → C#CC(CF)OC(C)=O + benzene (c1ccccc1); broken C-C in C#CC(Cc1ccccc1)OC(C)=O 439, F-H in hydrogen fluoride (F) 570; formed C-F in C#CC(CF)OC(C)=O 472, C-H in benzene (c1ccccc1) 471; ΔH 1009 - 943 = 66 kJ/mol